Calculated reaction energies (gas phase, 298.15 K, ±3 kJ/mol)

reaction	type	reaction enthalpy (kJ/mol)	Gibbs energy of reaction (kJ/mol)
C=Cc1c[nH]c(OCF)c1C(C)=O + water (O) → CC(=O)c1c(CCO)c[nH]c1OCF	addition of water to the C=C bond	-36	12
C=Cc1c[nH]c(OCF)c1C(C)=O + methane (C) → C=Cc1c[nH]c(OCF)c1C=O + ethane (CC)	exchange of groups with methane	34	31
C=Cc1c[nH]c(OCF)c1C(C)=O + methanol (CO) → C=Cc1c[nH]c(OCF)c1C(C)(O)OC	addition of methanol to the carbonyl group	-26	29
C=Cc1c[nH]c(OCF)c1C(C)=O + chlorine (ClCl) → C=Cc1c[nH]c(OCF)c1C(=O)CCl + hydrogen chloride (Cl)	chlorination of a saturated carbon	-112	-107